## Calculated enthalpies of isomers (isolated molecules, 298.15 K, machine-learned potential, ±1.2 kJ/mol)

### C3H2BrFN2

isomer: relative enthalpy (kJ/mol)
Fc1nc(Br)c[nH]1: 0.0
Fc1cc(Br)n[nH]1: 60.8
Fc1cn[nH]c1Br: 77.8

### C10H14BNO3S

C#COB(O)[C@@]1(C(C)=O)CCS[C@@H](C=C)N1: 0.0
C#COB(O)[C@@]1(C(C)=O)CCS[C@H](C=C)N1: 7.6